# Effects of one substituent, computed (isolated molecules, 298.15 K, ±2 kJ/mol)

## Bond dissociation enthalpy

substituent	molecule	product	bond dissociation enthalpy (kJ/mol)
tert-butyl	CC(C)(C)CNS(=O)(=O)c1cccc(Br)c1	CC(C)(C)CNS(=O)(=O)c1[c]c(Br)ccc1 + [H]	482
hydroxymethyl	O=S(=O)(NCCO)c1cccc(Br)c1	O=S(=O)(NCCO)c1[c]c(Br)ccc1 + [H]	483
ethynyl	C#CCNS(=O)(=O)c1cccc(Br)c1	C#CCNS(=O)(=O)c1[c]c(Br)ccc1 + [H]	483
methylsulfonyl	CS(=O)(=O)CNS(=O)(=O)c1cccc(Br)c1	CS(=O)(=O)CNS(=O)(=O)c1[c]c(Br)ccc1 + [H]	483
cyclopropyl	O=S(=O)(NCC1CC1)c1cccc(Br)c1	O=S(=O)(NCC1CC1)c1[c]c(Br)ccc1 + [H]	483
isopropyl	CC(C)CNS(=O)(=O)c1cccc(Br)c1	CC(C)CNS(=O)(=O)c1[c]c(Br)ccc1 + [H]	483
trifluoromethyl	O=S(=O)(NCC(F)(F)F)c1cccc(Br)c1	O=S(=O)(NCC(F)(F)F)c1[c]c(Br)ccc1 + [H]	483
ethyl	CCCNS(=O)(=O)c1cccc(Br)c1	CCCNS(=O)(=O)c1[c]c(Br)ccc1 + [H]	483
cyano	N#CCNS(=O)(=O)c1cccc(Br)c1	N#CCNS(=O)(=O)c1[c]c(Br)ccc1 + [H]	483
amino	NCNS(=O)(=O)c1cccc(Br)c1	NCNS(=O)(=O)c1[c]c(Br)ccc1 + [H]	483
methyl	CCNS(=O)(=O)c1cccc(Br)c1	CCNS(=O)(=O)c1[c]c(Br)ccc1 + [H]	483
vinyl	C=CCNS(=O)(=O)c1cccc(Br)c1	C=CCNS(=O)(=O)c1[c]c(Br)ccc1 + [H]	483
methoxycarbonyl	COC(=O)CNS(=O)(=O)c1cccc(Br)c1	COC(=O)CNS(=O)(=O)c1[c]c(Br)ccc1 + [H]	483
methoxy	COCNS(=O)(=O)c1cccc(Br)c1	COCNS(=O)(=O)c1[c]c(Br)ccc1 + [H]	483
aminomethyl	NCCNS(=O)(=O)c1cccc(Br)c1	NCCNS(=O)(=O)c1[c]c(Br)ccc1 + [H]	483
acetamido	CC(=O)NCNS(=O)(=O)c1cccc(Br)c1	CC(=O)NCNS(=O)(=O)c1[c]c(Br)ccc1 + [H]	483
mercapto	O=S(=O)(NCS)c1cccc(Br)c1	O=S(=O)(NCS)c1[c]c(Br)ccc1 + [H]	484
formyl	O=CCNS(=O)(=O)c1cccc(Br)c1	O=CCNS(=O)(=O)c1[c]c(Br)ccc1 + [H]	484
acetyl	CC(=O)CNS(=O)(=O)c1cccc(Br)c1	CC(=O)CNS(=O)(=O)c1[c]c(Br)ccc1 + [H]	485
nitro	O=[N+]([O-])CNS(=O)(=O)c1cccc(Br)c1	O=[N+]([O-])CNS(=O)(=O)c1[c]c(Br)ccc1 + [H]	485

substituent	molecule	product	bond dissociation enthalpy (kJ/mol)
dimethylamino	CN(C)c1ccc(-c2ccccc2)[nH]1	CN(C)c1c[c]c(-c2ccccc2)[nH]1 + [H]	497
trimethylsilyl	C[Si](C)(C)c1ccc(-c2ccccc2)[nH]1	C[Si](C)(C)c1c[c]c(-c2ccccc2)[nH]1 + [H]	497
methylthio	CSc1ccc(-c2ccccc2)[nH]1	CSc1c[c]c(-c2ccccc2)[nH]1 + [H]	497
tert-butyl	CC(C)(C)c1ccc(-c2ccccc2)[nH]1	CC(C)(C)c1c[c]c(-c2ccccc2)[nH]1 + [H]	497
vinyl	C=Cc1ccc(-c2ccccc2)[nH]1	C=Cc1c[c]c(-c2ccccc2)[nH]1 + [H]	498
silyl	[SiH3]c1ccc(-c2ccccc2)[nH]1	[SiH3]c1c[c]c(-c2ccccc2)[nH]1 + [H]	498
oxiranyl	c1ccc(-c2ccc(C3CO3)[nH]2)cc1	[c]1cc(C2CO2)[nH]c1-c1ccccc1 + [H]	498
H	c1ccc(-c2ccc[nH]2)cc1	[c]1cc[nH]c1-c1ccccc1 + [H]	498
acetoxy	CC(=O)Oc1ccc(-c2ccccc2)[nH]1	CC(=O)Oc1c[c]c(-c2ccccc2)[nH]1 + [H]	499
methoxycarbonyl	COC(=O)c1ccc(-c2ccccc2)[nH]1	COC(=O)c1c[c]c(-c2ccccc2)[nH]1 + [H]	499
formyl	O=Cc1ccc(-c2ccccc2)[nH]1	O=Cc1c[c]c(-c2ccccc2)[nH]1 + [H]	499
fluoro	Fc1ccc(-c2ccccc2)[nH]1	Fc1c[c]c(-c2ccccc2)[nH]1 + [H]	499
chloro	Clc1ccc(-c2ccccc2)[nH]1	Clc1c[c]c(-c2ccccc2)[nH]1 + [H]	499
nitro	O=[N+]([O-])c1ccc(-c2ccccc2)[nH]1	O=[N+]([O-])c1c[c]c(-c2ccccc2)[nH]1 + [H]	501

## Hydrogenation of the C=O bond with [H][H]

substituent	molecule	product	reaction enthalpy (kJ/mol)
carboxy	O=C(O)C(=O)CC(F)(F)F	O=C(O)C(O)CC(F)(F)F	-90
H	O=CCC(F)(F)F	OCCC(F)(F)F	-85
cyanomethyl	N#CCC(=O)CC(F)(F)F	N#CCC(O)CC(F)(F)F	-85
fluoromethyl	O=C(CF)CC(F)(F)F	OC(CF)CC(F)(F)F	-83
propargyl	C#CCC(=O)CC(F)(F)F	C#CCC(O)CC(F)(F)F	-81
aminomethyl	NCC(=O)CC(F)(F)F	NCC(O)CC(F)(F)F	-79
allyl	C=CCC(=O)CC(F)(F)F	C=CCC(O)CC(F)(F)F	-76
tert-butyl	CC(C)(C)C(=O)CC(F)(F)F	CC(C)(C)C(O)CC(F)(F)F	-74
4-(trifluoromethyl)phenyl	O=C(CC(F)(F)F)c1ccc(C(F)(F)F)cc1	OC(CC(F)(F)F)c1ccc(C(F)(F)F)cc1	-71
ethyl	CCC(=O)CC(F)(F)F	CCC(O)CC(F)(F)F	-70
2-hydroxyethyl	O=C(CCO)CC(F)(F)F	OCCC(O)CC(F)(F)F	-70